Reaction energies (computed, isolated molecules, 298.15 K, from a machine-learned potential, ±0.6 kcal/mol)

reaction	type	ΔH (kcal/mol)	Gibbs energy of reaction (kcal/mol)
C1=CCN(C2CO2)C=C1 + hydrogen chloride, Cl -> ClC1C=CN(C2CO2)CC1	addition of hydrogen chloride to the C=C bond	-15.1	-4.2
C1=CCN(C2CO2)C=C1 + water, O -> OCC(O)N1C=CC=CC1	opening of the epoxide with water	-24.9	-14.0
C1=CCN(C2CO2)C=C1 + hydrogen bromide, Br -> BrC1C=CCN(C2CO2)C1	addition of hydrogen bromide to the C=C bond	-11.1	0.0
C1=CCN(C2CO2)C=C1 + hydrogen chloride, Cl -> ClC1CC=CCN1C1CO1	addition of hydrogen chloride to the C=C bond	-14.1	-2.9
C1=CCNC=C1 + hydrogen bromide, Br -> BrC1C=CNCC1	addition of hydrogen bromide to the C=C bond	-17.5	-6.7
C1=CCNC=C1 + chlorine, ClCl -> ClC1C=CC=CN1 + hydrogen chloride, Cl	chlorination of a saturated carbon	-39.4	-39.1
C1=CCNC=C1 + water, O -> OC1C=CCNC1	addition of water to the C=C bond	-3.8	7.9
C1=CCNC=C1 + bromine, BrBr -> BrC1C=CCNC1Br	addition of bromine to the C=C bond	-27.7	-16.5
CC#CN1C=CC=CC1 + hydrogen, [H][H] -> CC#CN1C=CCCC1	hydrogenation of the C=C bond	-26.5	-17.6
CC#CN1C=CC=CC1 + hydrogen, [H][H] -> CC=CN1C=CC=CC1	hydrogenation of the C#C bond to C=C	-47.3	-37.4
CC#CN1C=CC=CC1 + methane, C -> C#CN1C=CC=CC1 + ethane, CC	exchange of groups with methane	6.1	6.3
CC#CN1C=CC=CC1 + hydrogen bromide, Br -> CC#CN1C=CCC(Br)C1	addition of hydrogen bromide to the C=C bond	-15.0	-4.1
CC(C)N1C=CC=CC1 + bromine, BrBr -> CC(C)N1C=CC(Br)C(Br)C1	addition of bromine to the C=C bond	-29.7	-18.2
CC(C)N1C=CC=CC1 + hydrogen, [H][H] -> CC(C)N1CC=CCC1	hydrogenation of the C=C bond	-20.5	-11.2
CC(C)N1C=CC=CC1 + bromine, BrBr -> CC(C)N1CC=CC(Br)C1Br	addition of bromine to the C=C bond	-28.7	-17.2
CC(C)N1C=CC=CC1 + water, O -> CC(C)N1C=CCC(O)C1	addition of water to the C=C bond	-9.5	2.2
CCN1C=CC=CC1 + water, O -> CCN1CC=CCC1O	addition of water to the C=C bond	-7.9	4.0
CCN1C=CC=CC1 + methane, C -> ethane, CC + CN1C=CC=CC1	exchange of groups with methane	3.7	2.9
CCN1C=CC=CC1 + hydrogen, [H][H] -> CCN1CC=CCC1	hydrogenation of the C=C bond	-21.5	-12.3
CCN1C=CC=CC1 + hydrogen bromide, Br -> CCN1CC=CCC1Br	addition of hydrogen bromide to the C=C bond	-17.2	-6.1
CN1C=CC=CC1 + water, O -> CN1CC=CC(O)C1	addition of water to the C=C bond	-4.5	7.3
CN1C=CC=CC1 + bromine, BrBr -> CN1CC=CC(Br)C1Br	addition of bromine to the C=C bond	-29.4	-18.1
CN1C=CC=CC1 + hydrogen chloride, Cl -> CN1C=CC(Cl)CC1	addition of hydrogen chloride to the C=C bond	-14.5	-3.7
CN1C=CC=CC1 + hydrogen, [H][H] -> CN1C=CCCC1	hydrogenation of the C=C bond	-25.8	-16.8
CON1C=CC=CC1 + chlorine, ClCl -> ClCON1C=CC=CC1 + hydrogen chloride, Cl	chlorination of a saturated carbon	-31.7	-30.8
CON1C=CC=CC1 + hydrogen bromide, Br -> CON1CC=CCC1Br	addition of hydrogen bromide to the C=C bond	-17.0	-6.0
CON1C=CC=CC1 + bromine, BrBr -> CON1CC=CC(Br)C1Br	addition of bromine to the C=C bond	-28.8	-17.4
CON1C=CC=CC1 + hydrogen, [H][H] -> CON1C=CCCC1	hydrogenation of the C=C bond	-27.0	-18.1
CS(=O)N1C=CC=CC1 + bromine, BrBr -> CS(=O)N1C=CC(Br)C(Br)C1	addition of bromine to the C=C bond	-27.8	-16.1
CS(=O)N1C=CC=CC1 + bromine, BrBr -> CS(=O)N1CC=CC(Br)C1Br	addition of bromine to the C=C bond	-26.1	-14.4
CS(=O)N1C=CC=CC1 + chlorine, ClCl -> CS(=O)N1C=CC=CC1Cl + hydrogen chloride, Cl	chlorination of a saturated carbon	-36.1	-35.4
CS(=O)N1C=CC=CC1 + hydrogen bromide, Br -> CS(=O)N1CC=CCC1Br	addition of hydrogen bromide to the C=C bond	-13.9	-2.5
ClCN1C=CC=CC1 + hydrogen chloride, Cl -> ClCN1C=CCC(Cl)C1	addition of hydrogen chloride to the C=C bond	-13.4	-2.5
ClCN1C=CC=CC1 + hydrogen chloride, Cl -> ClCN1CC=CCC1Cl	addition of hydrogen chloride to the C=C bond	-10.7	0.5
ClCN1C=CC=CC1 + hydrogen bromide, Br -> ClCN1C=CC(Br)CC1	addition of hydrogen bromide to the C=C bond	-16.7	-5.5
ClCN1C=CC=CC1 + water, O -> OCN1C=CC=CC1 + hydrogen chloride, Cl	exchange of chlorine for hydroxyl	5.3	5.8
FC(F)N1C=CC=CC1 + hydrogen bromide, Br -> FC(F)N1C=CCC(Br)C1	addition of hydrogen bromide to the C=C bond	-15.2	-4.4
FC(F)N1C=CC=CC1 + hydrogen, [H][H] -> FC(F)N1C=CCCC1	hydrogenation of the C=C bond	-27.1	-18.2
FC(F)N1C=CC=CC1 + hydrogen chloride, Cl -> FC(F)N1C=CC(Cl)CC1	addition of hydrogen chloride to the C=C bond	-14.5	-3.5
FC(F)N1C=CC=CC1 + water, O -> OC1CC=CCN1C(F)F	addition of water to the C=C bond	-9.5	2.6
N#CN1C=CC=CC1 + bromine, BrBr -> N#CN1C=CC(Br)C(Br)C1	addition of bromine to the C=C bond	-27.1	-15.4
N#CN1C=CC=CC1 + water, O -> NC(=O)N1C=CC=CC1	addition of water to the C≡N bond	-32.5	-20.6
N#CN1C=CC=CC1 + hydrogen, [H][H] -> N#CN1C=CCCC1	hydrogenation of the C=C bond	-27.5	-18.8
N#CN1C=CC=CC1 + water, O -> N#CN1CC=CCC1O	addition of water to the C=C bond	-9.2	2.6
O=C(O)N1C=CC=CC1 + water, O -> O=C(O)N1C=CCC(O)C1	addition of water to the C=C bond	-9.5	2.1
O=C(O)N1C=CC=CC1 + hydrogen chloride, Cl -> O=C(O)N1C=CCC(Cl)C1	addition of hydrogen chloride to the C=C bond	-13.7	-2.7
O=C(O)N1C=CC=CC1 + ethylene, C=C -> O=C(O)N1CC2C=CC1CC2	Diels-Alder reaction with ethylene	-30.6	-16.5
O=C(O)N1C=CC=CC1 + methylamine, CN -> CNC(=O)N1C=CC=CC1 + water, O	condensation of the acid with methylamine	-4.3	-3.3